**Bond lengths and angles of C#CN([C@@H](C)O[C@H]1Cc2ncc(N)cc2CN1)C(C)(C)C (calculated, gas phase, atoms numbered as in the SMILES, hydrogens last)**

bond: length (Å)
C1#C2: 1.208
C2-N3: 1.351
N3-C4: 1.443
C4-C5: 1.515
C4-O6: 1.436
O6-C7: 1.400
C7-C8: 1.516
C8-C9: 1.506
C9:N10: 1.339
N10:C11: 1.327
C11:C12: 1.398
C12-N13: 1.396
C12:C14: 1.389
C14:C15: 1.390
C15-C16: 1.513
C16-N17: 1.458
N3-C18: 1.494
C18-C19: 1.523
C18-C20: 1.528
C18-C21: 1.525
N17-C7: 1.459
C15:C9: 1.396

angle: value (degrees)
C1-C2-N3: 178.3
C2-N3-C4: 115.4
C2-N3-C18: 115.0
C4-N3-C18: 120.4
N3-C4-C5: 111.0
N3-C4-O6: 109.5
C5-C4-O6: 110.0
C4-O6-C7: 114.2
O6-C7-C8: 107.5
O6-C7-N17: 110.3
C8-C7-N17: 112.3
C7-C8-C9: 111.4
C8-C9-N10: 116.8
C8-C9-C15: 121.2